Acidities (computed, gas phase, 298.15 K, from a machine-learned potential, ±0.02 eV)

Nc1ccc2cccc(Cc3ccccc3)c2c1:

ion formed: atom; deprotonation enthalpy (eV)
[NH-]c1ccc2cccc(Cc3ccccc3)c2c1: N; 15.564

Cc1ccc(CSCC(=O)O)cc1:

Cc1ccc(CSCC(=O)[O-])cc1: O; 14.626
Cc1ccc(CS[CH-]C(=O)O)cc1: C; 15.321

N#Cc1cnc(N)nc1:

N#Cc1cnc([NH-])nc1: N; 14.908

CB(C)CS(C)=O:

CB(C)[CH-]S(C)=O: C; 14.961
[CH2-]S(=O)CB(C)C: C; 16.185

CC(=O)CCC(=O)OC(C)CCc1ccccc1:

[CH2-]C(=O)CCC(=O)OC(C)CCc1ccccc1: C; 15.475
CC(=O)C[CH-]C(=O)OC(C)CCc1ccccc1: C; 15.620
CC(=O)[CH-]CC(=O)OC(C)CCc1ccccc1: C; 15.718